Distorted molecules: computed positions (Å) and forces (kJ/mol/Å, ±0.9); atoms in the order of the SMILES, hydrogens last

## O=C(O)NOc1ccccc1

Energy above the relaxed shape: 131.6 kJ/mol

{"atoms": ["O", "C", "O", "N", "O", "C", "C", "C", "C", "C", "C", "H", "H", "H", "H", "H", "H", "H"],
 "positions": [[-2.378, 3.256, 0.844], [-1.43, 2.559, 0.763], [-0.823, 2.042, 1.837], [-0.969, 1.903, -0.396], [0.331, 1.447, -0.341], [0.435, 0.137, -0.404], [-0.588, -0.82, -0.382], [-0.362, -2.112, -0.39], [0.969, -2.714, -0.438], [1.996, -1.732, -0.417], [1.707, -0.263, -0.42], [-1.27, 2.42, 2.6], [-1.147, 2.462, -1.194], [-1.614, -0.345, -0.408], [-1.185, -2.862, -0.351], [1.066, -3.709, -0.366], [2.915, -2.08, -0.456], [2.584, 0.439, -0.396]],
 "forces": [[-127.1, 157.6, -73.5], [94.1, -254.4, 41.2], [68.0, -2.3, 20.9], [-105.1, 74.7, 113.5], [-65.0, 267.9, -16.1], [9.1, -209.3, 14.8], [-256.4, 437.3, -22.6], [107.2, -529.9, -10.1], [-126.8, 682.1, 36.0], [-513.6, 186.4, -22.6], [374.9, -357.1, 3.9], [-3.3, 5.7, 3.5], [16.4, 37.1, -91.1], [104.9, -106.8, 18.2], [38.9, 94.3, -8.3], [68.0, -311.0, 3.2], [431.8, -100.9, -4.3], [-116.1, -71.4, -6.5]]}

## O=C[C@@H]1O[C@H]1CCl

Energy above the relaxed shape: 25.8 kJ/mol

{"atoms": ["O", "C", "C", "O", "C", "C", "Cl", "H", "H", "H", "H", "H"],
 "positions": [[-2.097, -1.422, -1.724], [-0.954, -1.289, -1.366], [-0.42, -0.018, -0.807], [0.986, 0.178, -1.031], [0.571, -0.167, 0.323], [0.677, 1.054, 1.25], [-0.376, 0.769, 2.657], [-0.216, -2.108, -1.426], [-1.046, 0.859, -0.913], [0.828, -1.065, 0.676], [1.695, 1.144, 1.617], [0.373, 1.984, 0.778]],
 "forces": [[-0.7, -3.1, 1.2], [-3.2, 9.1, -13.2], [88.5, -52.0, 59.9], [-21.6, -61.7, 67.6], [-171.0, 548.8, -239.6], [15.1, -111.8, -10.6], [-2.8, 5.9, 10.2], [-0.4, -1.1, 0.6], [-0.4, 1.1, 21.1], [98.4, -321.5, 114.4], [1.6, 7.8, 5.9], [-3.6, -21.7, -17.3]]}